Enthalpies of isomers (calculated, isolated molecules, 298.15 K):

C8H11NO5 (±0.6 kcal/mol):

isomer: relative enthalpy (kcal/mol)
- CC(=O)N[C@H]1COC(=O)[C@@H]1OC(C)=O: 0.0
- CC(=O)NC(=O)/C=C/[C@H](O)CC(=O)O: 3.2
- CC(=O)NCC(=O)OC(=O)C[C@H]1CO1: 31.4
- COC(=O)[C@H]1CC(=O)N(OC(C)=O)C1: 39.4
- COC(=O)CC(=O)O/N=C\CC(C)=O: 54.0

C6H10N4O2 (±0.2 kcal/mol):

- CC(C)/C(=N\O)c1nnoc1N: 0.0
- CC(C)/C(=N/O)c1nnoc1N: 1.0

C13H11NO2 (±0.3 kcal/mol):

- C=C[C@H](O)/C=C/C(=O)c1ccc(C#N)cc1: 0.0
- C=C[C@H](O)/C=C\C(=O)c1ccc(C#N)cc1: 1.4

C8H14ClNO2 (±0.5 kcal/mol):

- CN(C)C(=O)[C@H]1OCCC[C@@H]1Cl: 0.0
- CO/C(CCCl)=N/CCC(C)=O: 7.9
- CN[C@H]1C[C@]2(O)C[C@H](Cl)[C@]2(O)C1: 12.1
- C=C[C@H](OC(=O)CCCl)N(C)C: 12.4
- OCC[C@]1(O)C[C@H]2NC[C@H](Cl)[C@H]21: 17.0
- CC[C@H]1CC[C@H](Cl)[C@@H]([N+](=O)[O-])C1: 44.0

C11H19N3O3 (±0.7 kcal/mol):

- NC(=O)CC(=O)N[C@H]1OCC[C@@H]1NC1CCC1: 0.0
- O=C(N[C@H]1C[C@H]1[N+](=O)[O-])[C@@H]1CCCCCNC1: 74.8

C8H16N2 (±0.2 kcal/mol):

- C1CN[C@@H]2NCCC[C@H]2C1: 0.0
- C1CN[C@@H]2NCCC[C@@H]2C1: 2.2

C11H11F3O3S (±0.3 kcal/mol):

- C[S@](=O)[C@H](O)C(=O)Cc1ccc(C(F)(F)F)cc1: 0.0
- C[S@](=O)[C@@H](O)C(=O)Cc1ccc(C(F)(F)F)cc1: 0.2

C8H14N2 (±0.2 kcal/mol):

- C[C@]1(C#N)CCC[C@H]1CN: 0.0
- C[C@]1(C#N)CCC[C@@H]1CN: 1.0